Bond lengths and angles, calculated (isolated molecules, atoms numbered as in the SMILES, hydrogens last):

**C[P@@](CNC(=O)[C@H]1CCCNc2nonc21)c1cc[nH]n1**

| bond | length (Å) |
| --- | --- |
| C1-P2 | 1.836 |
| P2-C3 | 1.856 |
| C3-N4 | 1.445 |
| N4-C5 | 1.346 |
| C5=O6 | 1.221 |
| C5-C7 | 1.543 |
| C7-C8 | 1.529 |
| C8-C9 | 1.527 |
| C9-C10 | 1.521 |
| C10-N11 | 1.467 |
| N11-C12 | 1.375 |
| C12:N13 | 1.304 |
| N13:O14 | 1.383 |
| O14:N15 | 1.369 |
| N15:C16 | 1.302 |
| P2-C17 | 1.825 |
| C17:C18 | 1.413 |
| C18:C19 | 1.378 |
| C19:N20 | 1.349 |
| N20:N21 | 1.337 |
| C16-C7 | 1.493 |
| N21:C17 | 1.340 |
| C16:C12 | 1.433 |

| angle | value (degrees) |
| --- | --- |
| C1-P2-C3 | 99.5 |
| C1-P2-C17 | 99.8 |
| C3-P2-C17 | 100.7 |
| P2-C3-N4 | 115.5 |
| C3-N4-C5 | 122.6 |
| N4-C5-O6 | 124.4 |
| N4-C5-C7 | 115.0 |
| O6-C5-C7 | 120.5 |
| C5-C7-C8 | 110.2 |
| C5-C7-C16 | 112.9 |
| C8-C7-C16 | 113.1 |
| C7-C8-C9 | 115.3 |
| C8-C9-C10 | 115.8 |
| C9-C10-N11 | 113.7 |

**C[P@@](CNC(=O)[C@@H]1CNCOC1)[C@@H]1[C@H](O)[C@@H]1Br**

| bond | length (Å) |
| --- | --- |
| C1-P2 | 1.834 |
| P2-C3 | 1.856 |
| C3-N4 | 1.445 |
| N4-C5 | 1.349 |
| C5=O6 | 1.223 |
| C5-C7 | 1.525 |
| C7-C8 | 1.529 |
| C8-N9 | 1.466 |
| N9-C10 | 1.453 |
| C10-O11 | 1.402 |
| O11-C12 | 1.423 |
| P2-C13 | 1.829 |
| C13-C14 | 1.515 |
| C14-O15 | 1.389 |
| C14-C16 | 1.493 |
| C16-Br17 | 1.911 |
| C12-C7 | 1.529 |
| C16-C13 | 1.512 |

| angle | value (degrees) |
| --- | --- |
| C1-P2-C3 | 101.0 |
| C1-P2-C13 | 97.6 |
| C3-P2-C13 | 97.3 |
| P2-C3-N4 | 116.0 |
| C3-N4-C5 | 122.2 |
| N4-C5-O6 | 123.9 |
| N4-C5-C7 | 115.9 |
| O6-C5-C7 | 120.1 |
| C5-C7-C8 | 116.3 |
| C5-C7-C12 | 109.3 |
| C8-C7-C12 | 108.7 |
| C7-C8-N9 | 109.3 |
| C8-N9-C10 | 110.1 |
| N9-C10-O11 | 109.8 |

**C[P@@](CNC(=O)[C@@H]1CNCOC1)[C@H]1[C@@H](O)[C@H]1Br**

| bond | length (Å) |
| --- | --- |
| C1-P2 | 1.830 |
| P2-C3 | 1.854 |
| C3-N4 | 1.446 |
| N4-C5 | 1.358 |
| C5=O6 | 1.222 |
| C5-C7 | 1.511 |
| C7-C8 | 1.536 |
| C8-N9 | 1.457 |
| N9-C10 | 1.436 |
| C10-O11 | 1.421 |
| O11-C12 | 1.415 |
| P2-C13 | 1.826 |
| C13-C14 | 1.517 |
| C14-O15 | 1.382 |
| C14-C16 | 1.495 |
| C16-Br17 | 1.910 |
| C12-C7 | 1.530 |
| C16-C13 | 1.517 |

| angle | value (degrees) |
| --- | --- |
| C1-P2-C3 | 101.1 |
| C1-P2-C13 | 98.1 |
| C3-P2-C13 | 99.7 |
| P2-C3-N4 | 116.2 |
| C3-N4-C5 | 122.2 |
| N4-C5-O6 | 122.5 |
| N4-C5-C7 | 115.7 |
| O6-C5-C7 | 121.8 |
| C5-C7-C8 | 110.1 |
| C5-C7-C12 | 110.2 |
| C8-C7-C12 | 108.1 |
| C7-C8-N9 | 112.3 |
| C8-N9-C10 | 110.9 |
| N9-C10-O11 | 113.9 |

**C[P@@](CNC(=O)CCS[C@]12CCC[C@H]1CCN2)c1nnno1**

| bond | length (Å) |
| --- | --- |
| C1-P2 | 1.825 |
| P2-C3 | 1.862 |
| C3-N4 | 1.445 |
| N4-C5 | 1.360 |
| C5=O6 | 1.218 |
| C5-C7 | 1.516 |
| C7-C8 | 1.523 |
| C8-S9 | 1.813 |
| S9-C10 | 1.838 |
| C10-C11 | 1.534 |
| C11-C12 | 1.529 |
| C12-C13 | 1.529 |
| C13-C14 | 1.534 |
| C14-C15 | 1.537 |
| C15-C16 | 1.521 |
| C16-N17 | 1.459 |
| P2-C18 | 1.823 |
| C18:N19 | 1.302 |
| N19:N20 | 1.383 |
| N20:N21 | 1.242 |
| N21:O22 | 1.438 |
| C14-C10 | 1.562 |
| O22:C18 | 1.329 |
| N17-C10 | 1.453 |

| angle | value (degrees) |
| --- | --- |
| C1-P2-C3 | 101.6 |
| C1-P2-C18 | 98.7 |
| C3-P2-C18 | 96.5 |
| P2-C3-N4 | 110.2 |
| C3-N4-C5 | 121.5 |
| N4-C5-O6 | 122.6 |
| N4-C5-C7 | 115.7 |
| O6-C5-C7 | 121.7 |
| C5-C7-C8 | 109.6 |
| C7-C8-S9 | 108.7 |
| C8-S9-C10 | 101.6 |
| S9-C10-C11 | 113.7 |
| S9-C10-C14 | 107.0 |
| S9-C10-N17 | 114.2 |

**C[P@@](CNC(=O)Nc1cc2ccoc2nn1)ONc1ccccn1**

| bond | length (Å) |
| --- | --- |
| C1-P2 | 1.826 |
| P2-C3 | 1.851 |
| C3-N4 | 1.443 |
| N4-C5 | 1.343 |
| C5=O6 | 1.222 |
| C5-N7 | 1.403 |
| N7-C8 | 1.383 |
| C8:C9 | 1.409 |
| C9:C10 | 1.373 |
| C10:C11 | 1.437 |
| C11:C12 | 1.353 |
| C12:O13 | 1.364 |
| O13:C14 | 1.363 |
| C14:N15 | 1.300 |
| N15:N16 | 1.340 |
| P2-O17 | 1.670 |
| O17-N18 | 1.433 |
| N18-C19 | 1.407 |
| C19:C20 | 1.395 |
| C20:C21 | 1.383 |
| C21:C22 | 1.393 |
| C22:C23 | 1.386 |
| C23:N24 | 1.337 |
| N16:C8 | 1.337 |
| N24:C19 | 1.330 |
| C14:C10 | 1.410 |

| angle | value (degrees) |
| --- | --- |
| C1-P2-C3 | 98.7 |
| C1-P2-O17 | 95.8 |
| C3-P2-O17 | 101.1 |
| P2-C3-N4 | 116.0 |
| C3-N4-C5 | 121.7 |
| N4-C5-O6 | 125.6 |
| N4-C5-N7 | 116.5 |
| O6-C5-N7 | 117.9 |
| C5-N7-C8 | 132.2 |
| N7-C8-C9 | 118.1 |
| N7-C8-N16 | 118.1 |
| C9-C8-N16 | 123.9 |
| C8-C9-C10 | 115.5 |
| C9-C10-C11 | 138.6 |

**C[P@@](CNC(=O)Nc1ccccc1)c1c(S)cnnc1[N+](=O)[O-]**

| bond | length (Å) |
| --- | --- |
| C1-P2 | 1.838 |
| P2-C3 | 1.872 |
| C3-N4 | 1.446 |
| N4-C5 | 1.381 |
| C5=O6 | 1.223 |
| C5-N7 | 1.369 |
| N7-C8 | 1.411 |
| C8:C9 | 1.394 |
| C9:C10 | 1.390 |
| C10:C11 | 1.390 |
| C11:C12 | 1.390 |
| C12:C13 | 1.388 |
| P2-C14 | 1.846 |
| C14:C15 | 1.398 |
| C15-S16 | 1.768 |
| C15:C17 | 1.400 |
| C17:N18 | 1.326 |
| N18:N19 | 1.330 |
| N19:C20 | 1.315 |
| C20-N21 | 1.476 |
| N21=O22 | 1.231 |
| N21-O23 | 1.211 |
| C13:C8 | 1.395 |
| C20:C14 | 1.401 |

| angle | value (degrees) |
| --- | --- |
| C1-P2-C3 | 98.9 |
| C1-P2-C14 | 105.5 |
| C3-P2-C14 | 99.8 |
| P2-C3-N4 | 116.0 |
| C3-N4-C5 | 116.9 |
| N4-C5-O6 | 122.0 |
| N4-C5-N7 | 113.8 |
| O6-C5-N7 | 124.2 |
| C5-N7-C8 | 124.9 |
| N7-C8-C9 | 122.6 |
| N7-C8-C13 | 117.4 |
| C9-C8-C13 | 120.0 |
| C8-C9-C10 | 119.2 |
| C9-C10-C11 | 121.1 |